## Tautomers (computed, isolated molecules, 298.15 K, ±0.4 to 0.8 kcal/mol)

tautomer A: tautomer B, ΔH (A to B) (kcal/mol), ΔG (A to B) (kcal/mol)
COc1nc(N)c[nH]1: COc1ncc(N)[nH]1, 2.1, 1.6
COC(=O)C1CCN(C(=O)O)C(=O)C1: COC(=O)C1C=C(O)N(C(=O)O)CC1, 18.8, 18.8
COC(=O)C1CCN(C(=O)O)C(=O)C1: COC(O)=C1C=C(O)N(C(=O)O)CC1, 40.5, 40.1
COC(=O)C1CCN(C(=O)O)C(=O)C1: COC(O)=C1CCN(C(=O)O)C(=O)C1, 26.2, 25.9
COC(C)(C)c1ccc2c(c1C(C)=O)CCCC2: C=C(O)c1c(C(C)(C)OC)ccc2c1CCCC2, 12.3, 12.6
CC(=O)OC1C=CC(c2ccc(C#N)cc2)C=C1: C=C(O)OC1C=CC(c2ccc(C#N)cc2)C=C1, 26.8, 27.5